## Tautomers, calculated (gas phase, 298.15 K, from a machine-learned potential, ±1.5 kJ/mol)

tautomer A: tautomer B, ΔH (A to B) (kJ/mol), ΔG (A to B) (kJ/mol)
- C#Cc1conc1NC: C#Cc1co[nH]c1=NC, 88.2, 88.3
- C=CCCCNC(C)=O: C=CCCCNC(=C)O, 104.2, 107.3
- C=CCCCNC(C)=O: C=CCCCN=C(C)O, 56.2, 55.6
- O=C(O)CCCO: OCCC=C(O)O, 93.3, 93.8
- CC(Cl)CCC=O: CC(Cl)CC=CO, 36.7, 38.3
- C=CC=NNC(C)=O: C=C(O)N=NC=CC, 82.4, 85.6
- C=CC=NNC(C)=O: CC=CN=NC(C)=O, 58.9, 56.6
- C=CC=NNC(C)=O: C=CC=NN=C(C)O, 17.8, 19.8
- C=CC=NNC(C)=O: C=CC=NNC(=C)O, 103.0, 104.6
- NC=CCCl: N=CCCCl, 0.6, -0.9